Bond dissociation enthalpy by substituent, computed (gas phase, 298.15 K, ±0.6 kcal/mol)

substituent,molecule,product,bond dissociation enthalpy (kcal/mol)
cyclopropyl,O=C(O)C(NC1CC1)c1ccco1,O=[C]C(NC1CC1)c1ccco1 + [OH],109.1
carboxy,O=C(O)NC(C(=O)O)c1ccco1,O=[C]C(NC(=O)O)c1ccco1 + [OH],109.4
methoxymethyl,COCNC(C(=O)O)c1ccco1,COCNC([C]=O)c1ccco1 + [OH],109.6
4-pyridyl,O=C(O)C(Nc1ccncc1)c1ccco1,O=[C]C(Nc1ccncc1)c1ccco1 + [OH],110.2
chloromethyl,O=C(O)C(NCCl)c1ccco1,O=[C]C(NCCl)c1ccco1 + [OH],110.4

substituent,molecule,product,bond dissociation enthalpy (kcal/mol)
carboxy,COCCC(CO)C(=O)O,COC[CH]C(CO)C(=O)O + [H],97.4
isopropenyl,C=C(C)C(CO)CCOC,C=C(C)C([CH]COC)CO + [H],98.8
aminomethyl,COCCC(CN)CO,COC[CH]C(CN)CO + [H],99.1
methylsulfonyl,COCCC(CO)S(C)(=O)=O,COC[CH]C(CO)S(C)(=O)=O + [H],100.2
hydroxy,COCCC(O)CO,COC[CH]C(O)CO + [H],100.3

substituent,molecule,product,bond dissociation enthalpy (kcal/mol)
cyclopropyl,Nc1ccc2cccc(C3CC3)c2c1,Nc1ccc2cc[c]c(C3CC3)c2c1 + [H],112.4
methylthio,CSc1cccc2ccc(N)cc12,CSc1[c]ccc2ccc(N)cc12 + [H],113.0
bromo,Nc1ccc2cccc(Br)c2c1,Nc1ccc2cc[c]c(Br)c2c1 + [H],113.6
trifluoromethyl,Nc1ccc2cccc(C(F)(F)F)c2c1,Nc1ccc2cc[c]c(C(F)(F)F)c2c1 + [H],113.6
chloro,Nc1ccc2cccc(Cl)c2c1,Nc1ccc2cc[c]c(Cl)c2c1 + [H],114.2